Calculated geometry (gas phase, Å, at the energy minimum):

NCc1cc([C@H](O)[N+](=O)[O-])oc1O, C6H8N2O5

21
C6H8N2O5
N 0.164 -2.034 2.640
C 0.428 -0.590 2.500
C 0.071 -0.165 1.112
C 0.532 0.940 0.324
C -0.147 0.892 -0.846
C -0.110 1.694 -2.087
O -1.334 1.956 -2.650
N 0.761 0.927 -3.108
O 1.965 1.104 -3.035
O 0.186 0.176 -3.872
O -1.005 -0.182 -0.859
C -0.856 -0.789 0.333
O -1.619 -1.855 0.535
H 0.163 -2.301 3.614
H 0.901 -2.561 2.189
H -0.196 -0.075 3.232
H 1.465 -0.326 2.721
H 1.277 1.671 0.590
H 0.426 2.623 -1.930
H -1.789 1.117 -2.782
H -1.283 -2.223 1.381

Rotational constants (GHz): 1.701, 0.442, 0.417

c1nncc2sncc12, C5H3N3S

12
C5H3N3S
C 0.572 1.149 0.793
N 1.611 0.572 1.362
N 1.870 -0.736 1.126
C 1.090 -1.443 0.331
C -0.030 -0.879 -0.303
S -1.214 -1.504 -1.373
N -2.035 -0.067 -1.513
C -1.468 0.867 -0.794
C -0.303 0.465 -0.068
H 0.432 2.196 1.030
H 1.371 -2.478 0.200
H -1.896 1.859 -0.790

Rotational constants (GHz): 3.483, 1.309, 0.952